# Calculated conformers (gas phase, atoms numbered as in the SMILES, hydrogens last, ±0.4 kJ/mol)

## COC(=O)c1ccc(S)o1

conformer: shape, ΔE (kJ/mol)
1: C1-O2-C3-O4 0°; O2-C3-C5-C6 3°; C7-C8-S9-H16 126°, 0.00
2: C1-O2-C3-O4 0°; O2-C3-C5-C6 179°; C7-C8-S9-H16 -179°, 2.64
3: C1-O2-C3-O4 0°; O2-C3-C5-C6 180°; C7-C8-S9-H16 -1°, 3.94
4: C1-O2-C3-O4 0°; O2-C3-C5-C6 1°; C7-C8-S9-H16 -2°, 4.67

## COC(=O)c1ccc(SC)o1

1: C1-O2-C3-O4 1°; O2-C3-C5-C6 -178°; C7-C8-S9-C10 126°, 0.00
2: C1-O2-C3-O4 0°; O2-C3-C5-C6 2°; C7-C8-S9-C10 131°, 0.20
3: C1-O2-C3-O4 0°; O2-C3-C5-C6 180°; C7-C8-S9-C10 1°, 2.08
4: C1-O2-C3-O4 0°; O2-C3-C5-C6 0°; C7-C8-S9-C10 179°, 2.47
5: C1-O2-C3-O4 0°; O2-C3-C5-C6 1°; C7-C8-S9-C10 1°, 2.99

## COC(=O)c1ccc([Si](C)(C)C)o1

1: C1-O2-C3-O4 0°; O2-C3-C5-C6 180°; C7-C8-Si9-C10 0°, 0.00
2: C1-O2-C3-O4 0°; O2-C3-C5-C6 -1°; C7-C8-Si9-C10 119°, 0.18

## COCc1ccc(-c2ccc([N+](=O)[O-])cc2)o1

1: C1-O2-C3-C4 66°; O2-C3-C4-C5 -116°; C6-C7-C8-C9 -4°; C10-C11-N12-O13 179°, 0.00
2: C1-O2-C3-C4 -67°; O2-C3-C4-C5 111°; C6-C7-C8-C9 -179°; C10-C11-N12-O13 0°, 0.05
3: C1-O2-C3-C4 -177°; O2-C3-C4-C5 -108°; C6-C7-C8-C9 175°; C10-C11-N12-O13 -179°, 2.21
4: C1-O2-C3-C4 180°; O2-C3-C4-C5 1°; C6-C7-C8-C9 -180°; C10-C11-N12-O13 -1°, 3.24

## COCc1ccc(-c2ccco2)o1

1: C1-O2-C3-C4 -66°; O2-C3-C4-C5 110°; C6-C7-C8-C9 179°, 0.00
2: C1-O2-C3-C4 65°; O2-C3-C4-C5 82°; C6-C7-C8-C9 178°, 1.40
3: C1-O2-C3-C4 179°; O2-C3-C4-C5 0°; C6-C7-C8-C9 180°, 4.65
4: C1-O2-C3-C4 -66°; O2-C3-C4-C5 111°; C6-C7-C8-C9 2°, 7.80
5: C1-O2-C3-C4 -65°; O2-C3-C4-C5 -83°; C6-C7-C8-C9 -2°, 7.90

## COCc1ccc(C#N)o1

1: C1-O2-C3-C4 -67°; O2-C3-C4-C5 112°, 0.00
2: C1-O2-C3-C4 -180°; O2-C3-C4-C5 -1°, 0.02
3: C1-O2-C3-C4 66°; O2-C3-C4-C5 80°, 0.12